# Bonds broken and formed, computed (isolated molecules, 298.15 K, bond dissociation enthalpies in kJ/mol, ±2 kJ/mol)

NC(=O)c1cocc1N + Cl → NC(=O)Cl + Nc1ccoc1
Broken: C-C in NC(=O)c1cocc1N 465.2, Cl-H in Cl 431.1
Formed: C-Cl in NC(=O)Cl 353.2, C-H in Nc1ccoc1 502.3
ΔH = 896.3 - 855.5 = 40.8 kJ/mol